## Conformers (calculated, isolated molecules, atoms numbered as in the SMILES, hydrogens last, from a machine-learned potential, ±0.4 kJ/mol)

### NS(=O)(=O)[C@]1(OC(F)(F)F)C[C@H]1Cl

conformer	shape	relative energy (kJ/mol)
1	H14-N1-S2-O3 -137°; N1-S2-C5-O6 -59°; S2-C5-O6-C7 -107°; C5-O6-C7-F8 -81°	0.0
2	H14-N1-S2-O3 48°; N1-S2-C5-O6 -49°; S2-C5-O6-C7 -77°; C5-O6-C7-F8 -27°	2.5
3	H14-N1-S2-O3 132°; N1-S2-C5-O6 63°; S2-C5-O6-C7 -116°; C5-O6-C7-F8 -79°	3.7
4	H14-N1-S2-O3 -125°; N1-S2-C5-O6 81°; S2-C5-O6-C7 -78°; C5-O6-C7-F8 -43°	4.4
5	H14-N1-S2-O3 -2°; N1-S2-C5-O6 -54°; S2-C5-O6-C7 -79°; C5-O6-C7-F8 -143°	4.5

### NS(=O)(=O)[C@]1(OC(F)(F)F)CSCN(C(F)F)C1

conformer	shape	relative energy (kJ/mol)
1	H19-N1-S2-O3 -14°; N1-S2-C5-O6 -48°; S2-C5-O6-C7 -62°; C5-O6-C7-F8 86°; C13-N14-C15-F16 -178°; S2 on C5 equatorial; O6 on C5 axial; C15 on N14 axial	0.0
2	H19-N1-S2-O3 -124°; N1-S2-C5-O6 74°; S2-C5-O6-C7 -68°; C5-O6-C7-F8 -42°; C13-N14-C15-F16 -178°; S2 on C5 equatorial; O6 on C5 axial; C15 on N14 axial	2.7
3	H19-N1-S2-O3 15°; N1-S2-C5-O6 46°; S2-C5-O6-C7 65°; C5-O6-C7-F8 -84°; C13-N14-C15-F16 -59°; S2 on C5 equatorial; O6 on C5 axial; C15 on N14 equatorial	4.7
4	H19-N1-S2-O3 -9°; N1-S2-C5-O6 -75°; S2-C5-O6-C7 71°; C5-O6-C7-F8 163°; C13-N14-C15-F16 -60°; S2 on C5 equatorial; O6 on C5 axial; C15 on N14 equatorial	6.4
5	H19-N1-S2-O3 46°; N1-S2-C5-O6 -171°; S2-C5-O6-C7 -61°; C5-O6-C7-F8 -41°; C13-N14-C15-F16 -62°; S2 on C5 axial; O6 on C5 equatorial; C15 on N14 equatorial	8.4

### NS(=O)(=O)[C@]1(O/C=C/B(O)O)C[C@H](S)O[C@@H]1Cl

conformer	shape	relative energy (kJ/mol)
1	H18-N1-S2-O3 -43°; N1-S2-C5-O6 -74°; S2-C5-O6-C7 -80°; C5-O6-C7-C8 -167°; C7-C8-B9-O10 -6°	0.0
2	H18-N1-S2-O3 147°; N1-S2-C5-O6 -91°; S2-C5-O6-C7 66°; C5-O6-C7-C8 178°; C7-C8-B9-O10 2°	12.0
3	H18-N1-S2-O3 -40°; N1-S2-C5-O6 44°; S2-C5-O6-C7 -173°; C5-O6-C7-C8 160°; C7-C8-B9-O10 2°	24.6

### NS(=O)(=O)[C@]1(O/C=C/B(O)O)C[C@@H](S)O[C@H]1Cl

conformer	shape	relative energy (kJ/mol)
1	H18-N1-S2-O3 -146°; N1-S2-C5-O6 -58°; S2-C5-O6-C7 -85°; C5-O6-C7-C8 -174°; C7-C8-B9-O10 -1°	0.0
2	H18-N1-S2-O3 -12°; N1-S2-C5-O6 -75°; S2-C5-O6-C7 74°; C5-O6-C7-C8 -163°; C7-C8-B9-O10 -5°	1.5
3	H18-N1-S2-O3 -145°; N1-S2-C5-O6 161°; S2-C5-O6-C7 69°; C5-O6-C7-C8 -177°; C7-C8-B9-O10 152°	7.4
4	H18-N1-S2-O3 -144°; N1-S2-C5-O6 161°; S2-C5-O6-C7 70°; C5-O6-C7-C8 -175°; C7-C8-B9-O10 20°	9.1
5	H18-N1-S2-O3 -50°; N1-S2-C5-O6 -52°; S2-C5-O6-C7 -176°; C5-O6-C7-C8 166°; C7-C8-B9-O10 161°	12.8

### NS(=O)(=O)[C@]1(O/C=C/B(O)O)C[C@@H](S)O[C@@H]1Cl

conformer	shape	relative energy (kJ/mol)
1	H18-N1-S2-O3 46°; N1-S2-C5-O6 -73°; S2-C5-O6-C7 -80°; C5-O6-C7-C8 -162°; C7-C8-B9-O10 180°	0.0
2	H18-N1-S2-O3 -175°; N1-S2-C5-O6 -49°; S2-C5-O6-C7 -76°; C5-O6-C7-C8 175°; C7-C8-B9-O10 -4°	8.0
3	H18-N1-S2-O3 146°; N1-S2-C5-O6 -90°; S2-C5-O6-C7 68°; C5-O6-C7-C8 174°; C7-C8-B9-O10 180°	12.8
4	H18-N1-S2-O3 116°; N1-S2-C5-O6 160°; S2-C5-O6-C7 70°; C5-O6-C7-C8 161°; C7-C8-B9-O10 -23°	15.2

### NS(=O)(=O)[C@]1(OCc2nn[nH]n2)OC[C@H]2C[C@H](CO)C[C@H]21

conformer	shape	relative energy (kJ/mol)
1	H22-N1-S2-O3 -30°; N1-S2-C5-O6 -55°; S2-C5-O6-C7 -75°; C5-O6-C7-C8 130°; O6-C7-C8-N9 -37°; hydrogen bond N1-H···N9 2.12 Å	0.0
2	H22-N1-S2-O3 179°; N1-S2-C5-O6 55°; S2-C5-O6-C7 71°; C5-O6-C7-C8 -128°; O6-C7-C8-N9 34°; hydrogen bond N1-H···N9 2.05 Å	3.8
3	H22-N1-S2-O3 -179°; N1-S2-C5-O6 54°; S2-C5-O6-C7 75°; C5-O6-C7-C8 -128°; O6-C7-C8-N9 -155°; hydrogen bond N1-H···N12 2.12 Å	4.6
4	H22-N1-S2-O3 122°; N1-S2-C5-O6 -62°; S2-C5-O6-C7 -78°; C5-O6-C7-C8 -136°; O6-C7-C8-N9 64°	6.1
5	H22-N1-S2-O3 -176°; N1-S2-C5-O6 62°; S2-C5-O6-C7 -145°; C5-O6-C7-C8 83°; O6-C7-C8-N9 33°	7.7